**Bond lengths and angles of NC(=O)[C@H]1CO[C@@H]2SC[C@H]21, calculated (isolated molecules, atoms numbered as in the SMILES, hydrogens last)**

bond: length (Å)
- N1-C2: 1.359
- C2=O3: 1.216
- C2-C4: 1.514
- C4-C5: 1.572
- C5-O6: 1.459
- O6-C7: 1.398
- C7-S8: 1.852
- S8-C9: 1.868
- C9-C10: 1.534
- C10-C4: 1.533
- C10-C7: 1.491

angle: value (degrees)
- N1-C2-O3: 122.2
- N1-C2-C4: 114.6
- O3-C2-C4: 123.1
- C2-C4-C5: 112.6
- C2-C4-C10: 111.8
- C5-C4-C10: 97.9
- C4-C5-O6: 109.5
- C5-O6-C7: 101.5
- O6-C7-S8: 131.7
- O6-C7-C10: 104.6
- S8-C7-C10: 89.3
- C7-S8-C9: 72.9
- S8-C9-C10: 87.4
- C9-C10-C4: 139.1